Calculated reaction energies (isolated molecules, 298.15 K, from a machine-learned potential, ±3 kJ/mol)

reaction: type; heat of reaction (kJ/mol); Gibbs energy of reaction (kJ/mol); log10 K
- COP(C)(=O)OCCF + O = CO + CP(=O)(O)OCCF: hydrolysis of the phosphate; 8.7; 5.3; -0.9
- COP(C)(=O)OCCO + C = CCOP(C)(=O)OC + CO: exchange of groups with methane; 37.8; 26.4; -4.6
- COP(C)(=O)OCF + O = CO + CP(=O)(O)OCF: hydrolysis of the phosphate; 14.5; 9.6; -1.7